Computed reaction enthalpies from bond strengths (gas phase, 298.15 K, bond dissociation enthalpies in kJ/mol, machine-learned potential, ±1.8 kJ/mol)

ClC1C2CC12 + ammonia (N) → NC1C2C(Cl)C12 + hydrogen ([H][H])
Broken: C-H in ClC1C2CC12 430.1, N-H in ammonia (N) 448.6
Formed: C-N in NC1C2C(Cl)C12 375.8, H-H in hydrogen ([H][H]) 435.4
ΔH = 878.7 - 811.2 = 67.5 kJ/mol